## Bond dissociation enthalpies, computed (isolated molecules, 298.15 K, some bonds left out, ±0.5 kcal/mol)

### CC(=O)OC1CCN=N1

{"bond": "C-O", "radicals_formed": "CC([O])=O + [CH]1CCN=N1", "bond_dissociation_enthalpy_kcal_per_mol": 75.1}
{"bond": "C-H", "radicals_formed": "CC(=O)O[C]1CCN=N1 + [H]", "bond_dissociation_enthalpy_kcal_per_mol": 85.1}
{"bond": "C-H", "radicals_formed": "CC(=O)OC1C[CH]N=N1 + [H]", "bond_dissociation_enthalpy_kcal_per_mol": 86.7}
{"bond": "C-C", "radicals_formed": "[CH3] + O=[C]OC1CCN=N1", "bond_dissociation_enthalpy_kcal_per_mol": 95.3}
{"bond": "C-H", "radicals_formed": "[CH2]C(=O)OC1CCN=N1 + [H]", "bond_dissociation_enthalpy_kcal_per_mol": 98.5}
{"bond": "C-H", "radicals_formed": "CC(=O)OC1[CH]CN=N1 + [H]", "bond_dissociation_enthalpy_kcal_per_mol": 99.5}

### COP(=O)(OC)OCc1ccc(C)cc1

{"bond": "C-O", "radicals_formed": "COP([O])(=O)OC + [CH2]c1ccc(C)cc1", "bond_dissociation_enthalpy_kcal_per_mol": 79.7}
{"bond": "C-H", "radicals_formed": "COP(=O)(OC)O[CH]c1ccc(C)cc1 + [H]", "bond_dissociation_enthalpy_kcal_per_mol": 87.0}
{"bond": "C-H", "radicals_formed": "[CH2]c1ccc(COP(=O)(OC)OC)cc1 + [H]", "bond_dissociation_enthalpy_kcal_per_mol": 90.2}
{"bond": "C-O", "radicals_formed": "[CH3] + COP([O])(=O)OCc1ccc(C)cc1", "bond_dissociation_enthalpy_kcal_per_mol": 91.2}
{"bond": "C-H", "radicals_formed": "[CH2]OP(=O)(OC)OCc1ccc(C)cc1 + [H]", "bond_dissociation_enthalpy_kcal_per_mol": 99.9}
{"bond": "C-C", "radicals_formed": "COP(=O)(OC)OCc1cc[c]cc1 + [CH3]", "bond_dissociation_enthalpy_kcal_per_mol": 103.4}
{"bond": "C-C", "radicals_formed": "[CH2]OP(=O)(OC)OC + Cc1cc[c]cc1", "bond_dissociation_enthalpy_kcal_per_mol": 103.6}
{"bond": "C-H", "radicals_formed": "COP(=O)(OC)OCc1c[c]c(C)cc1 + [H]", "bond_dissociation_enthalpy_kcal_per_mol": 112.6}
{"bond": "O-P", "radicals_formed": "C[O] + CO[P](=O)OCc1ccc(C)cc1", "bond_dissociation_enthalpy_kcal_per_mol": 112.8}
{"bond": "C-H", "radicals_formed": "COP(=O)(OC)OCc1[c]cc(C)cc1 + [H]", "bond_dissociation_enthalpy_kcal_per_mol": 113.0}
{"bond": "O-P", "radicals_formed": "CO[P](=O)OC + Cc1ccc(C[O])cc1", "bond_dissociation_enthalpy_kcal_per_mol": 113.7}